Enthalpies of isomers (computed, isolated molecules, 298.15 K)

C12H10ClNO (±0.7 kcal/mol):

isomer: ΔH relative to the lowest isomer listed (kcal/mol)
N#Cc1ccc(/C=C/C(=O)CCCl)cc1: 0.0
N#CC/C=C/C(=O)Cc1ccc(Cl)cc1: 4.0
N#CC/C=C/[C@H](C=O)c1ccc(Cl)cc1: 11.6

C15H17OP (±0.7 kcal/mol):

CP(C)(=O)c1cccc(Cc2ccccc2)c1: 0.0
CP(C)Cc1cccc(Oc2ccccc2)c1: 41.2
COc1ccc(-c2cccc(P(C)C)c2)cc1: 42.7
COc1ccc(-c2ccc(P(C)C)cc2)cc1: 42.8
COc1ccc([P@H]CCc2ccccc2)cc1: 51.3

C17H36NP (±0.3 kcal/mol):

CCC[P@](C)CC(C)(C)[C@H]1CCC[C@@H](C(C)(C)C)N1: 0.0
CCC[P@](C)CC(C)(C)[C@@H]1CCC[C@H](C(C)(C)C)N1: 1.1
CCC[P@](C)CC(C)(C)[C@@H]1CCC[C@@H](C(C)(C)C)N1: 3.3
CCC[P@](C)CC(C)(C)[C@H]1CCC[C@H](C(C)(C)C)N1: 5.4

C8H17BO2SSi (±0.6 kcal/mol):

C=C[C@H](S/C=C\B(O)O)[Si](C)(C)C: 0.0
C=C[C@H](S/C=C/[Si](C)(C)C)B(O)O: 3.5

C10H18N2O2 (±0.6 kcal/mol):

CC(=O)N[C@H]1CNC[C@@H]2OCCC[C@@H]12: 0.0
C=C[C@H](NC(C)=O)OC/C=C/N(C)C: 39.3
C(C[C@H]1CN1)C[C@@]12CCN[C@@H]1OCO2: 45.9
CO/C(=N/O)[C@H]1C[C@@H]2[C@@H](C)CN[C@@H]2C1: 49.9
ON[C@H]1CCC[C@H]1/N=C/[C@@H]1CCOC1: 65.4

C7H8OS (±0.19 kcal/mol):

S[C@H]1C[C@@H]1c1ccco1: 0.0
S[C@H]1C[C@H]1c1ccco1: 1.0